Calculated conformers (isolated molecules, atoms numbered as in the SMILES, hydrogens last, ±0.4 kJ/mol)

**CCc1nc(O)cs1**

conformer	shape	ΔE (kJ/mol)
1	C1-C2-C3-N4 66°; N4-C5-O6-H14 -1°	0.00
2	C1-C2-C3-N4 -64°; N4-C5-O6-H14 -179°	12.96

**c1nc2c([nH]1)[C@H]1CCCCC[C@H]1C2**

conformer	shape	ΔE (kJ/mol)
1	differs in other angles	0.00
2	differs in other angles	12.19

**c1nc2c([nH]1)[C@H]1CCCCC[C@@H]1C2**

conformer	shape	ΔE (kJ/mol)
1	differs in other angles	0.00
2	differs in other angles	1.39
3	differs in other angles	20.84

**C=Cc1cccc(NCBr)c1**

conformer	shape	ΔE (kJ/mol)
1	C1-C2-C3-C4 -165°; C6-C7-N8-C9 174°; C7-N8-C9-Br10 -69°	0.00
2	C1-C2-C3-C4 13°; C6-C7-N8-C9 173°; C7-N8-C9-Br10 -69°	1.13
3	C1-C2-C3-C4 -5°; C6-C7-N8-C9 -8°; C7-N8-C9-Br10 -70°	1.25